# Computed enthalpies of homolysis (gas phase, 298.15 K, ±2 kJ/mol)

## O=Cc1ccccc1CO

bond: radicals formed | enthalpy of homolysis (kJ/mol)
C-H: O=Cc1ccccc1[CH]O + hydrogen atom, [H] | 344.5
C-O: [CH2]c1ccccc1C=O + hydroxyl radical, [OH] | 347.3
C-H: O=[C]c1ccccc1CO + hydrogen atom, [H] | 383.2
C-C: formyl radical, [CH]=O + OCc1[c]cccc1 | 419.6
C-C: O=Cc1[c]cccc1 + [CH2]O | 422.5
O-H: [O]Cc1ccccc1C=O + hydrogen atom, [H] | 444.1
C-H: O=Cc1cc[c]cc1CO + hydrogen atom, [H] | 471.7
C-H: O=Cc1ccc[c]c1CO + hydrogen atom, [H] | 473.2
C-H: O=Cc1[c]cccc1CO + hydrogen atom, [H] | 473.3
C-H: O=Cc1c[c]ccc1CO + hydrogen atom, [H] | 474.5

## C#CCNC(=O)OCCO

C-H: C#C[CH]NC(=O)OCCO + hydrogen atom, [H] | 345.1
C-N: C#C[CH2] + [NH]C(=O)OCCO | 348.9
C-C: C#CCNC(=O)O[CH2] + [CH2]O | 368.2
C-H: C#CCNC(=O)OC[CH]O + hydrogen atom, [H] | 381.8
C-O: C#CCNC([O])=O + [CH2]CO | 383.6
C-O: C#CCNC(=O)OC[CH2] + hydroxyl radical, [OH] | 403.6
C-O: C#CCN[C]=O + [O]CCO | 418.0
C-H: C#CCNC(=O)O[CH]CO + hydrogen atom, [H] | 418.2
C-N: C#CC[NH] + O=[C]OCCO | 427.3
O-H: C#CCNC(=O)OCC[O] + hydrogen atom, [H] | 448.2
N-H: C#CC[N]C(=O)OCCO + hydrogen atom, [H] | 457.5
C-C: [C]#C + [CH2]NC(=O)OCCO | 486.7
C-H: [C]#CCNC(=O)OCCO + hydrogen atom, [H] | 558.3